## Enthalpies of isomers (calculated, gas phase, 298.15 K)

### C7H7N5OS (±3 kJ/mol)

| isomer | ΔH relative to the lowest isomer listed (kJ/mol) |
| --- | --- |
| O=C(Nc1cn[nH]c1)c1c[nH]nc1S | 18.0 |
| Cc1[nH]ncc1C(=O)Cc1nnsn1 | 57.6 |
| NNc1cccc(Oc2nnns2)c1 | 221.4 |
| CSc1cc(Oc2ncn[nH]2)ncn1 | 0.0 |
| Nc1nnsc1OCc1ccnnc1 | 221.2 |
| C#Cc1cnc([C@@H](N)S/C=N\O)nn1 | 413.6 |

### C10H12O3Si (±1 kJ/mol)

| isomer | ΔH relative to the lowest isomer listed (kJ/mol) |
| --- | --- |
| O=C([SiH3])/C=C/[C@@H](O)Oc1ccccc1 | 0.0 |
| O=C([SiH3])/C=C\[C@@H](O)Oc1ccccc1 | 8.5 |

### C12H9NO2 (±3 kJ/mol)

| isomer | ΔH relative to the lowest isomer listed (kJ/mol) |
| --- | --- |
| O=C(c1cccc(O)c1)c1ccccn1 | 89.7 |
| C=Cc1cccc2ccc([N+](=O)[O-])cc12 | 349.0 |
| O=C(Oc1ccccn1)c1ccccc1 | 55.7 |
| NC(=O)c1ccc2cccc(C=O)c2c1 | 0.0 |
| CC(=O)OC1=C[C@@H]1c1ccc(C#N)cc1 | 325.4 |
| C#CCC1=C[C@@H]1c1ccc([N+](=O)[O-])cc1 | 721.7 |

### C5H7N3O (±1.7 kJ/mol)

| isomer | ΔH relative to the lowest isomer listed (kJ/mol) |
| --- | --- |
| Nc1cnncc1CO | 0.0 |
| Nc1ccc(NO)nc1 | 40.8 |
| COc1nnncc1C | 86.8 |
| C=CCOc1cn[nH]n1 | 91.6 |
| OCCc1cnncn1 | 30.1 |